Calculated bond dissociation enthalpies (gas phase, 298.15 K, machine-learned potential, ±2 kJ/mol)

**C=C(C)CC=Cc1ccc(F)cc1**

bond: radicals formed; bond dissociation enthalpy (kJ/mol)
C-C: C=[C]CC=Cc1ccc(F)cc1 + [CH3]; 418
C-C: C=[C]C + [CH2]C=Cc1ccc(F)cc1; 334
C-C: [CH2]C(=C)C + [CH]=Cc1ccc(F)cc1; 368
C-C: [CH]=CCC(=C)C + Fc1cc[c]cc1; 492
C-F: C=C(C)CC=Cc1cc[c]cc1 + [F]; 530
C-H: [CH]=C(C)CC=Cc1ccc(F)cc1 + [H]; 469
C-H: [CH2]C(=C)CC=Cc1ccc(F)cc1 + [H]; 372
C-H: C=C(C)[CH]C=Cc1ccc(F)cc1 + [H]; 318
C-H: C=C(C)C[C]=Cc1ccc(F)cc1 + [H]; 453
C-H: C=C(C)CC=[C]c1ccc(F)cc1 + [H]; 436
C-H: C=C(C)CC=Cc1[c]cc(F)cc1 + [H]; 470
C-H: C=C(C)CC=Cc1c[c]c(F)cc1 + [H]; 481

**CP(C)C1(C=Nc2ncco2)NCC1NC(=O)NC1CCCCC1**

C-P: [CH3] + C[P]C1(C=Nc2ncco2)NCC1NC(=O)NC1CCCCC1; 309
C-P: C[P]C + O=C(NC1CCCCC1)NC1CN[C]1C=Nc1ncco1; 200
C-C: CP(C)[C]1NCC1NC(=O)NC1CCCCC1 + [CH]=Nc1ncco1; 377
C-N: CP(C)C1(C=[N])NCC1NC(=O)NC1CCCCC1 + [c]1ncco1; 426
C-N: CP(C)C1(C=Nc2ncco2)[CH]CN1 + [NH]C(=O)NC1CCCCC1; 390
C-N: CP(C)C1(C=Nc2ncco2)NCC1[NH] + O=[C]NC1CCCCC1; 396
C-N: CP(C)C1(C=Nc2ncco2)NCC1N[C]=O + [NH]C1CCCCC1; 407
C-N: CP(C)C1(C=Nc2ncco2)NCC1NC([NH])=O + [CH]1CCCCC1; 391
C-H: [CH2]P(C)C1(C=Nc2ncco2)NCC1NC(=O)NC1CCCCC1 + [H]; 407
C-H: CP(C)C1([C]=Nc2ncco2)NCC1NC(=O)NC1CCCCC1 + [H]; 414
C-H: CP(C)C1(C=Nc2n[c]co2)NCC1NC(=O)NC1CCCCC1 + [H]; 496
C-H: CP(C)C1(C=Nc2nc[c]o2)NCC1NC(=O)NC1CCCCC1 + [H]; 508
N-H: CP(C)C1(C=Nc2ncco2)[N]CC1NC(=O)NC1CCCCC1 + [H]; 386
C-H: CP(C)C1(C=Nc2ncco2)N[CH]C1NC(=O)NC1CCCCC1 + [H]; 390
C-H: CP(C)C1(C=Nc2ncco2)NC[C]1NC(=O)NC1CCCCC1 + [H]; 397
N-H: CP(C)C1(C=Nc2ncco2)NCC1[N]C(=O)NC1CCCCC1 + [H]; 422
N-H: CP(C)C1(C=Nc2ncco2)NCC1NC(=O)[N]C1CCCCC1 + [H]; 426
C-H: CP(C)C1(C=Nc2ncco2)NCC1NC(=O)N[C]1CCCCC1 + [H]; 400
C-H: CP(C)C1(C=Nc2ncco2)NCC1NC(=O)NC1[CH]CCCC1 + [H]; 417
C-H: CP(C)C1(C=Nc2ncco2)NCC1NC(=O)NC1C[CH]CCC1 + [H]; 414
C-H: CP(C)C1(C=Nc2ncco2)NCC1NC(=O)NC1CC[CH]CC1 + [H]; 414

**COC(=O)C=CCNC(C)=O**

C-O: [CH3] + CC(=O)NCC=CC([O])=O; 368
C-O: C[O] + CC(=O)NCC=C[C]=O; 419
C-C: CO[C]=O + [CH]=CCNC(C)=O; 445
C-C: [CH]=CC(=O)OC + [CH2]NC(C)=O; 403
C-N: [CH2]C=CC(=O)OC + CC([NH])=O; 330
C-N: COC(=O)C=CC[NH] + C[C]=O; 405
C-C: COC(=O)C=CCN[C]=O + [CH3]; 370
C-H: [CH2]OC(=O)C=CCNC(C)=O + [H]; 415
C-H: COC(=O)[C]=CCNC(C)=O + [H]; 466
C-H: COC(=O)C=[C]CNC(C)=O + [H]; 451
C-H: COC(=O)C=C[CH]NC(C)=O + [H]; 322
N-H: COC(=O)C=CC[N]C(C)=O + [H]; 450
C-H: [CH2]C(=O)NCC=CC(=O)OC + [H]; 412

**NC(=O)c1cscc1N**

C-N: [NH2] + Nc1cscc1[C]=O; 412
C-C: N[C]=O + Nc1[c]csc1; 448
C-N: NC(=O)c1[c]csc1 + [NH2]; 446
N-H: [NH]C(=O)c1cscc1N + [H]; 463
C-H: NC(=O)c1[c]scc1N + [H]; 488
C-H: NC(=O)c1cs[c]c1N + [H]; 498
N-H: [NH]c1cscc1C(N)=O + [H]; 364

**CC(=O)NC(O)C(=O)OCOC(C)=O**

C-C: [CH3] + CC(=O)OCOC(=O)C(O)N[C]=O; 380
C-N: C[C]=O + CC(=O)OCOC(=O)C([NH])O; 403
C-N: CC([NH])=O + CC(=O)OCOC(=O)[CH]O; 347
C-O: CC(=O)N[CH]C(=O)OCOC(C)=O + [OH]; 336
C-C: CC(=O)N[CH]O + CC(=O)OCO[C]=O; 351
C-O: CC(=O)NC(O)[C]=O + CC(=O)OC[O]; 405
C-O: CC(=O)NC(O)C([O])=O + [CH2]OC(C)=O; 379
C-O: [CH2]OC(=O)C(O)NC(C)=O + CC([O])=O; 371
C-O: CC(=O)NC(O)C(=O)OC[O] + C[C]=O; 402
C-C: CC(=O)NC(O)C(=O)OCO[C]=O + [CH3]; 401
C-H: [CH2]C(=O)NC(O)C(=O)OCOC(C)=O + [H]; 411
N-H: CC(=O)[N]C(O)C(=O)OCOC(C)=O + [H]; 465
C-H: CC(=O)N[C](O)C(=O)OCOC(C)=O + [H]; 330
O-H: CC(=O)NC([O])C(=O)OCOC(C)=O + [H]; 455
C-H: CC(=O)NC(O)C(=O)O[CH]OC(C)=O + [H]; 418
C-H: [CH2]C(=O)OCOC(=O)C(O)NC(C)=O + [H]; 413

**C=CC=[N+]=[N-]**

C-C: [CH]=C + [CH]=[N+]=[N-]; 428
C-H: [CH]=CC=[N+]=[N-] + [H]; 470
C-H: C=[C]C=[N+]=[N-] + [H]; 382
C-H: C=C[C]=[N+]=[N-] + [H]; 392